Calculated electron affinities of radicals (isolated molecules, 298.15 K, from a machine-learned potential, ±0.018 eV)

radical,anion,electron affinity (eV)
C=N[CH]C(C)=O,C=N[CH-]C(C)=O,1.906
[CH2]C(=O)CN=C,C=NCC([CH2-])=O,1.993